## Computed bond strengths of FC(F)(F)C1CSCN1 (gas phase, 298.15 K, machine-learned potential, ±0.02 eV)

bond  radicals formed           bond dissociation enthalpy (eV)
C-F   [F] + F[C](F)C1CSCN1      5.508
C-C   F[C](F)F + [CH]1CSCN1     4.031
C-H   FC(F)(F)[C]1CSCN1 + [H]   4.022
C-H   FC(F)(F)C1[CH]SCN1 + [H]  3.935
C-H   FC(F)(F)C1CS[CH]N1 + [H]  3.925
N-H   FC(F)(F)C1CSC[N]1 + [H]   4.126